## Conformers (calculated, isolated molecules, atoms numbered as in the SMILES, hydrogens last, ±0.1 kcal/mol)

### C=CO[C@H](/C=C/c1ccc(C)cc1)OC

conformer: shape | energy above the lowest (kcal/mol)
1: C1-C2-O3-C4 172°; C2-O3-C4-C5 62°; O3-C4-C5-C6 -131°; C5-C6-C7-C8 10°; O3-C4-O14-C15 -63° | 0.00
2: C1-C2-O3-C4 -9°; C2-O3-C4-C5 -166°; O3-C4-C5-C6 6°; C5-C6-C7-C8 -175°; O3-C4-O14-C15 59° | 0.16
3: C1-C2-O3-C4 -9°; C2-O3-C4-C5 -166°; O3-C4-C5-C6 -148°; C5-C6-C7-C8 -7°; O3-C4-O14-C15 49° | 0.56
4: C1-C2-O3-C4 8°; C2-O3-C4-C5 62°; O3-C4-C5-C6 -145°; C5-C6-C7-C8 4°; O3-C4-O14-C15 -61° | 1.17
5: C1-C2-O3-C4 5°; C2-O3-C4-C5 -82°; O3-C4-C5-C6 -134°; C5-C6-C7-C8 -13°; O3-C4-O14-C15 -70° | 1.48

### C=CO[C@H](/C=C/c1ccc(C)cc1)OC(F)(F)F

1: C1-C2-O3-C4 -175°; C2-O3-C4-C5 57°; O3-C4-C5-C6 -134°; C5-C6-C7-C8 169°; O3-C4-O14-C15 -88° | 0.00
2: C1-C2-O3-C4 -5°; C2-O3-C4-C5 -164°; O3-C4-C5-C6 123°; C5-C6-C7-C8 168°; O3-C4-O14-C15 -161° | 0.09
3: C1-C2-O3-C4 -172°; C2-O3-C4-C5 -170°; O3-C4-C5-C6 129°; C5-C6-C7-C8 -171°; O3-C4-O14-C15 -137° | 0.09
4: C1-C2-O3-C4 -166°; C2-O3-C4-C5 -167°; O3-C4-C5-C6 8°; C5-C6-C7-C8 -168°; O3-C4-O14-C15 -132° | 0.50
5: C1-C2-O3-C4 7°; C2-O3-C4-C5 -85°; O3-C4-C5-C6 129°; C5-C6-C7-C8 13°; O3-C4-O14-C15 -91° | 0.66